## Tautomeric equilibria, computed (gas phase, 298.15 K, ±0.5 kcal/mol)

tautomer A                 tautomer B                 ΔH (A to B) (kcal/mol)  ΔG (A to B) (kcal/mol)
CCC1C=C(O)N(S(C)(=O)=O)C1  CCC1CC(=O)N(S(C)(=O)=O)C1  -19.9                   -20.1
C=CCNC(O)C(=N)C#N          C=CCNC(=O)C(N)C#N          -23.7                   -23.8
C=CCN=C(O)C(N)C#N          C=CCNC(=O)C(N)C#N          -14.5                   -14.8
C=CCNC(O)=C(N)C#N          C=CCNC(=O)C(N)C#N          -11.6                   -12.5